Distorted molecules: computed positions (Å) and forces (eV/Å, ±0.009); atoms in the order of the SMILES, hydrogens last

**C#CC[C@H]1N[C@@H]1c1ccc(Cl)cc1**

Energy above the relaxed shape: 6.978 eV

atom x y z Fx Fy Fz
C1 -0.013 -3.740 -1.812 -22.935 -26.330 -2.336
C2 0.696 -3.018 -1.626 18.935 19.382 3.269
C3 1.425 -1.922 -1.948 4.047 6.320 2.205
C4 0.652 -0.582 -1.581 -0.676 -0.892 2.056
N5 -0.779 -0.435 -1.791 1.138 0.726 1.402
C6 -0.304 -0.550 -0.292 1.207 -6.591 -6.455
C7 -0.335 0.500 0.520 -0.537 8.165 4.845
C8 -0.005 0.369 1.867 -2.598 -1.073 2.587
C9 -0.318 1.426 2.861 1.235 0.679 -1.283
C10 -0.526 2.752 2.355 0.287 -2.653 0.529
Cl11 -0.595 4.035 3.498 -0.187 0.292 -0.206
C12 -0.731 2.966 0.919 -0.416 8.042 6.714
C13 -0.715 2.033 0.122 1.579 -11.599 -3.911
H14 -0.603 -4.740 -1.554 1.304 3.007 -1.372
H15 2.505 -1.829 -1.330 -2.705 -0.272 -1.934
H16 1.525 -1.646 -2.995 0.687 -1.271 -0.350
H17 1.284 0.292 -1.711 -0.350 0.109 -0.186
H18 -1.199 -1.274 -2.171 0.019 -0.350 0.471
H19 -0.326 -1.616 0.153 -0.247 1.907 -0.691
H20 -0.021 -0.684 2.422 0.601 2.013 -1.730
H21 -0.219 1.127 3.974 -0.220 1.027 -2.057
H22 -0.991 4.017 0.568 0.358 -1.408 0.680
H23 -0.985 1.992 -0.867 -0.527 0.771 -2.249

**O=C[C@H](O)/C=C\Cl**

Energy above the relaxed shape: 2.180 eV

atom x y z Fx Fy Fz
O1 0.322 2.510 -0.491 0.821 0.574 0.297
C2 0.420 1.576 0.261 -2.126 -1.842 -4.173
C3 0.609 0.081 -0.458 -6.925 4.658 -2.463
O4 0.725 0.186 -1.809 1.151 3.185 -2.231
C5 -0.508 -0.802 -0.127 -2.250 -1.118 1.431
C6 -0.778 -1.537 0.997 -1.034 1.192 -2.861
Cl7 0.215 -1.404 2.304 1.340 -0.288 2.071
H8 -0.021 1.571 1.210 0.076 0.160 2.194
H9 1.266 -0.145 0.142 8.527 -3.322 4.609
H10 0.783 1.211 -2.149 -0.244 -3.456 1.922
H11 -1.321 -0.813 -0.816 -0.259 -0.119 -0.781
H12 -1.723 -2.105 1.098 0.922 0.377 -0.015

**Cc1ccc(/C=C/C(=O)CC=O)cc1**

Energy above the relaxed shape: 1.402 eV

atom x y z Fx Fy Fz
C1 -2.208 -1.745 3.766 -0.016 0.009 0.017
C2 -1.490 -1.155 2.587 -0.011 0.002 -0.013
C3 -2.154 -0.946 1.378 0.007 0.001 0.000
C4 -1.500 -0.371 0.298 -0.012 0.015 -0.009
C5 -0.157 0.006 0.388 0.008 -0.003 -0.017
C6 0.488 0.593 -0.784 -0.052 -0.013 0.033
C7 1.803 0.831 -0.929 0.045 0.041 -0.012
C8 2.405 1.384 -2.148 0.108 -0.190 0.193
O9 3.613 1.471 -2.265 -0.059 0.052 -0.052
C10 1.496 1.810 -3.297 -0.766 -0.427 -0.324
C11 1.037 0.598 -4.071 -7.078 -1.964 -0.365
O12 -0.344 0.174 -4.164 8.455 2.602 0.604
C13 0.510 -0.204 1.599 -0.017 -0.016 0.021
C14 -0.149 -0.774 2.677 0.017 0.023 -0.013
H15 -1.505 -2.100 4.517 0.000 -0.002 -0.003
H16 -2.852 -1.000 4.236 0.013 -0.008 -0.006
H17 -2.838 -2.579 3.464 0.001 -0.004 -0.007
H18 -3.191 -1.238 1.282 0.006 0.005 0.002
H19 -2.030 -0.217 -0.633 0.009 -0.004 0.000
H20 -0.180 0.819 -1.607 -0.016 -0.011 -0.037
H21 2.519 0.584 -0.156 0.005 0.007 -0.012
H22 0.624 2.360 -2.949 0.048 0.021 0.012
H23 2.105 2.433 -3.951 -0.004 -0.026 -0.055
H24 1.839 0.029 -4.571 -0.704 -0.104 0.039
H25 1.546 0.087 1.707 0.010 0.002 0.001
H26 0.383 -0.925 3.607 0.003 -0.004 0.004